Calculated enthalpies of isomers (isolated molecules, 298.15 K)

**C13H11F3S (±0.7 kcal/mol)**

| isomer | relative enthalpy (kcal/mol) |
| --- | --- |
| FC(F)(F)c1cc2sccc2c2c1CCCC2 | 0.0 |
| CCc1ccc(-c2ccc(C(F)(F)F)cc2)s1 | 10.5 |
| FC(F)(F)c1ccc(CCc2cccs2)cc1 | 13.7 |
| FC(F)(F)c1ccc(/C=C/C=C/C=C\S)cc1 | 40.5 |

**C8H13ClFN (±0.2 kcal/mol)**

| isomer | relative enthalpy (kcal/mol) |
| --- | --- |
| NC[C@@H]1C[C@@H]2[C@@H](Cl)[C@@H]2[C@H](F)C1 | 0.0 |
| NC[C@@H]1C[C@@H]2[C@H](Cl)[C@@H]2[C@@H](F)C1 | 1.0 |
| NC[C@@H]1C[C@@H]2[C@@H](Cl)[C@H]2[C@H](F)C1 | 29.3 |
| NC[C@@H]1C[C@H]2[C@@H](Cl)[C@@H]2[C@H](F)C1 | 30.4 |

**C14H14N2O2S (±0.8 kcal/mol)**

| isomer | relative enthalpy (kcal/mol) |
| --- | --- |
| Cc1cccc(NC(=O)c2cccnc2S)c1CO | 0.0 |
| Cc1ccc(/C=N/c2ccccc2S(N)(=O)=O)cc1 | 13.8 |
| C=Cc1cc(S(=O)(=O)c2cccc(N)n2)ccc1C | 23.2 |
| O=C(c1cc2ccncc2o1)[C@@H]1CC[C@H]2SNC[C@H]21 | 27.5 |
| C[C@@H]1CS[C@@H]2O[C@]12C#Cc1c(CCO)c[nH]c1C#N | 76.5 |

**C6H8O4 (±0.2 kcal/mol)**

| isomer | relative enthalpy (kcal/mol) |
| --- | --- |
| O=C[C@@H]1CO[C@H](C(=O)O)C1 | 0.0 |
| O=C[C@@H]1CO[C@@H](C(=O)O)C1 | 0.2 |

**C12H16S (±0.6 kcal/mol)**

| isomer | relative enthalpy (kcal/mol) |
| --- | --- |
| CSCCc1cccc(C2CC2)c1 | 0.0 |
| CSc1cccc(CCC2CC2)c1 | 1.0 |
| c1cc(C2CCC2)sc1C1CCC1 | 19.1 |

**C15H29BrNO3PS (±0.3 kcal/mol)**

| isomer | relative enthalpy (kcal/mol) |
| --- | --- |
| CP(C)C[C@@](O)([C@@H]1C[C@H]([C@@H](O)CN)[C@@H]1O)[C@@]1(S)CC[C@@H](Br)C1 | 0.0 |
| CP(C)C[C@@](O)([C@@H]1C[C@H]([C@@H](O)CN)[C@H]1O)[C@@]1(S)CC[C@@H](Br)C1 | 1.2 |
| CP(C)C[C@@](O)([C@@H]1C[C@@H]([C@H](O)CN)[C@@H]1O)[C@]1(S)CC[C@H](Br)C1 | 3.0 |
| CP(C)C[C@@](O)([C@@H]1C[C@@H]([C@@H](O)CN)[C@H]1O)[C@]1(S)CC[C@H](Br)C1 | 3.2 |

**C6H7N (±0.17 kcal/mol)**

| isomer | relative enthalpy (kcal/mol) |
| --- | --- |
| C=C[C@@H]1C[C@H]1C#N | 0.0 |
| C=C[C@@H]1C[C@@H]1C#N | 0.6 |

**C3H7BrO (±0.2 kcal/mol)**

| isomer | relative enthalpy (kcal/mol) |
| --- | --- |
| CC[C@@H](O)Br | 0.0 |
| C[C@@H](O)CBr | 0.3 |
| C[C@@H](Br)CO | 1.5 |
| OCCCBr | 4.8 |